## Reaction enthalpies from bond strengths, computed (isolated molecules, 298.15 K, bond dissociation enthalpies in kcal/mol, machine-learned potential, ±0.6 kcal/mol)

N#Cc1ccc2ccc(C(=O)O)nc2c1 + hydrogen bromide (Br) -> N#Cc1ccc2ccc(Br)nc2c1 + formic acid (O=CO): ΔH 12.7 kcal/mol
  broken: C-C in N#Cc1ccc2ccc(C(=O)O)nc2c1 100.9, Br-H in hydrogen bromide (Br) 87.2
  formed: C-Br in N#Cc1ccc2ccc(Br)nc2c1 77.0, C-H in formic acid (O=CO) 98.4

N#Cc1ccc2ccc(C(N)=O)cc2n1 + ammonia (N) -> urea (NC(N)=O) + N#Cc1ccc2ccccc2n1: ΔH -2.1 kcal/mol
  broken: C-C in N#Cc1ccc2ccc(C(N)=O)cc2n1 100.7, N-H in ammonia (N) 107.2
  formed: C-N in urea (NC(N)=O) 96.9, C-H in N#Cc1ccc2ccccc2n1 113.1